## Calculated isomers (isolated molecules, 298.15 K)

### C8H15N (±0.008 eV)

isomer,relative enthalpy (eV)
CN(C)C/C=C\C1CC1,0.001
CN(C)C/C=C/C1CC1,0.000

### C14H16ClNO (±0.03 eV)

isomer,relative enthalpy (eV)
C=C[C@H](C[C@H](C=C)C(N)=O)c1ccc(Cl)cc1,0.860
CC(=O)N[C@@H]1CCC=C[C@@H]1c1ccc(Cl)cc1,0.000

### C8H12O3 (±0.009 eV)

isomer,relative enthalpy (eV)
COC(=O)/C=C\[C@@H]1C[C@@H]1CO,0.117
COC(=O)/C=C/[C@@H]1C[C@H]1CO,0.110
COC(=O)/C=C/[C@@H]1C[C@@H]1CO,0.057
COC(=O)/C=C\[C@@H]1C[C@H]1CO,0.000